**Conformers (calculated, gas phase, atoms numbered as in the SMILES, hydrogens last, ±0.4 kJ/mol)**

CC(=O)CN(C)C(=O)CC(N)=O:

conformer: shape | ΔE (kJ/mol)
1: C1-C2-C4-N5 176°; C2-C4-N5-C6 77°; C4-N5-C7-O8 159°; N5-C7-C9-C10 83°; C7-C9-C10-N11 63° | 0.00
2: C1-C2-C4-N5 -168°; C2-C4-N5-C6 -92°; C4-N5-C7-O8 8°; N5-C7-C9-C10 72°; C7-C9-C10-N11 17°; hydrogen bond N11-H···O3 2.05 Å | 0.87
3: C1-C2-C4-N5 -166°; C2-C4-N5-C6 -88°; C4-N5-C7-O8 5°; N5-C7-C9-C10 85°; C7-C9-C10-N11 54° | 3.47
4: C1-C2-C4-N5 167°; C2-C4-N5-C6 84°; C4-N5-C7-O8 -8°; N5-C7-C9-C10 168°; C7-C9-C10-N11 18°; hydrogen bond N11-H···O8 1.89 Å | 5.78
5: C1-C2-C4-N5 -31°; C2-C4-N5-C6 -78°; C4-N5-C7-O8 -4°; N5-C7-C9-C10 91°; C7-C9-C10-N11 64° | 7.01

CC(=O)CN(C)C(=O)C[C@@H]1CO1:

1: C1-C2-C4-N5 175°; C2-C4-N5-C6 -75°; C4-N5-C7-O8 -165°; N5-C7-C9-C10 -77°; C7-C9-C10-C11 170° | 0.00
2: C1-C2-C4-N5 -166°; C2-C4-N5-C6 -84°; C4-N5-C7-O8 10°; N5-C7-C9-C10 -178°; C7-C9-C10-C11 -96° | 1.18
3: C1-C2-C4-N5 163°; C2-C4-N5-C6 86°; C4-N5-C7-O8 -10°; N5-C7-C9-C10 176°; C7-C9-C10-C11 -95° | 1.73
4: C1-C2-C4-N5 -168°; C2-C4-N5-C6 83°; C4-N5-C7-O8 175°; N5-C7-C9-C10 -84°; C7-C9-C10-C11 158° | 3.30
5: C1-C2-C4-N5 163°; C2-C4-N5-C6 87°; C4-N5-C7-O8 -9°; N5-C7-C9-C10 -85°; C7-C9-C10-C11 -85° | 4.04

CC(=O)CN(C)C(=O)CC=O:

1: C1-C2-C4-N5 -171°; C2-C4-N5-C6 -84°; C4-N5-C7-O8 9°; N5-C7-C9-C10 79°; C7-C9-C10-O11 -125° | 0.00
2: C1-C2-C4-N5 179°; C2-C4-N5-C6 76°; C4-N5-C7-O8 164°; N5-C7-C9-C10 79°; C7-C9-C10-O11 -120° | 0.16
3: C1-C2-C4-N5 -170°; C2-C4-N5-C6 -83°; C4-N5-C7-O8 10°; N5-C7-C9-C10 -73°; C7-C9-C10-O11 117° | 0.44
4: C1-C2-C4-N5 -43°; C2-C4-N5-C6 -72°; C4-N5-C7-O8 3°; N5-C7-C9-C10 77°; C7-C9-C10-O11 -12° | 2.65
5: C1-C2-C4-N5 -170°; C2-C4-N5-C6 82°; C4-N5-C7-O8 171°; N5-C7-C9-C10 -75°; C7-C9-C10-O11 113° | 2.78

CC(=O)CN(C)C(=O)CCC#N:

1: C1-C2-C4-N5 -167°; C2-C4-N5-C6 -83°; C4-N5-C7-O8 10°; N5-C7-C9-C10 -178°; C7-C9-C10-C11 179° | 0.00
2: C1-C2-C4-N5 -169°; C2-C4-N5-C6 80°; C4-N5-C7-O8 168°; N5-C7-C9-C10 -178°; C7-C9-C10-C11 178° | 5.61
3: C1-C2-C4-N5 -36°; C2-C4-N5-C6 -80°; C4-N5-C7-O8 -2°; N5-C7-C9-C10 -176°; C7-C9-C10-C11 -179° | 6.91
4: C1-C2-C4-N5 173°; C2-C4-N5-C6 77°; C4-N5-C7-O8 -8°; N5-C7-C9-C10 105°; C7-C9-C10-C11 -69° | 6.97
5: C1-C2-C4-N5 -166°; C2-C4-N5-C6 -86°; C4-N5-C7-O8 10°; N5-C7-C9-C10 88°; C7-C9-C10-C11 -180° | 7.04